## Calculated conformers (isolated molecules, atoms numbered as in the SMILES, hydrogens last, machine-learned potential, ±0.4 kJ/mol)

### Cc1ccc(CN(C)/C=C/[C@@H]2CO2)cc1

conformer: shape, energy above the lowest (kJ/mol)
1: C4-C5-C6-N7 48°; C5-C6-N7-C8 59°; C6-N7-C9-C10 154°; C9-C10-C11-C12 -159°, 0.00
2: C4-C5-C6-N7 -59°; C5-C6-N7-C8 -59°; C6-N7-C9-C10 -151°; C9-C10-C11-C12 65°, 3.03
3: C4-C5-C6-N7 71°; C5-C6-N7-C8 60°; C6-N7-C9-C10 149°; C9-C10-C11-C12 76°, 3.54
4: C4-C5-C6-N7 -126°; C5-C6-N7-C8 58°; C6-N7-C9-C10 153°; C9-C10-C11-C12 74°, 4.36
5: C4-C5-C6-N7 50°; C5-C6-N7-C8 60°; C6-N7-C9-C10 154°; C9-C10-C11-C12 76°, 4.61

### Cc1ccc(CN(C)/C=C\[C@@H]2CO2)cc1

1: C4-C5-C6-N7 -20°; C5-C6-N7-C8 -74°; C6-N7-C9-C10 -2°; C9-C10-C11-C12 161°, 0.00
2: C4-C5-C6-N7 -133°; C5-C6-N7-C8 65°; C6-N7-C9-C10 156°; C9-C10-C11-C12 169°, 0.95
3: C4-C5-C6-N7 89°; C5-C6-N7-C8 66°; C6-N7-C9-C10 -48°; C9-C10-C11-C12 170°, 3.53
4: C4-C5-C6-N7 148°; C5-C6-N7-C8 -65°; C6-N7-C9-C10 -179°; C9-C10-C11-C12 168°, 4.21

### C=C(C)/C=C/N=[N+]=[N-]

1: C1-C2-C4-C5 -180°; C4-C5-N6-N7 -180°, 0.00
2: C1-C2-C4-C5 38°; C4-C5-N6-N7 -176°, 12.10

### C=C(C)/C=C\N=[N+]=[N-]

1: C1-C2-C4-C5 180°; C4-C5-N6-N7 -180°, 0.00
2: C1-C2-C4-C5 1°; C4-C5-N6-N7 179°, 6.69
3: C1-C2-C4-C5 43°; C4-C5-N6-N7 25°, 11.26